Distorted molecules, calculated positions (Å), displacements from the relaxed shape (Å), forces (eV/Å, ±0.009) and work on the way back, half of force times distance (eV). Atoms in the order of the SMILES, hydrogens last

# CC(C)(C)/N=C/C=C\CC#N

C1: at (2.004, 1.145, -0.967); moved by (0.004, 0.034, 0.017); force (-3.840, -6.934, -5.755); work (0.174)
C2: at (1.237, 0.842, 0.148); moved by (0.130, -0.157, -0.101); force (-7.496, 4.631, 6.387); work (1.173)
C3: at (0.788, 2.478, 0.868); moved by (0.020, 0.086, 0.100); force (-0.147, -2.410, -4.411); work (0.326)
C4: at (1.788, 0.216, 1.330); moved by (-0.043, 0.008, -0.006); force (4.987, -3.115, -0.259); work (0.119)
N5: at (-0.043, 0.116, -0.049); moved by (-0.005, -0.058, 0.104); force (2.697, -1.715, -2.384); work (0.081)
C6: at (-1.205, 0.543, -0.096); moved by (0.021, -0.083, -0.029); force (-1.228, 5.177, 1.763); work (0.253)
C7: at (-2.394, -0.140, -0.524); moved by (0.005, 0.029, -0.078); force (-1.858, -0.899, 1.251); work (0.066)
C8: at (-2.424, -1.485, -0.566); moved by (0.013, 0.004, 0.099); force (-2.367, 0.417, -3.549); work (0.190)
C9: at (-1.281, -2.376, -0.664); moved by (-0.019, 0.046, -0.092); force (0.226, -1.809, 3.282); work (0.195)
C10: at (-1.797, -3.820, -0.473); moved by (-0.112, -0.004, -0.043); force (2.421, 3.824, -0.677); work (0.129)
N11: at (-1.923, -4.937, -0.292); moved by (0.110, -0.025, 0.025); force (-0.742, -2.228, 0.319); work (0.009)
H12: at (2.331, -0.024, -1.304); moved by (0.085, -0.143, 0.055); force (-0.601, 2.823, 0.041); work (0.226)
H13: at (2.836, 1.536, -0.763); moved by (-0.087, -0.097, -0.027); force (6.444, 3.588, 1.618); work (0.476)
H14: at (1.455, 1.606, -1.813); moved by (-0.036, -0.055, -0.038); force (0.438, -0.256, 0.679); work (0.014)
H15: at (1.736, 2.874, 1.059); moved by (0.044, -0.030, 0.022); force (1.134, 0.974, 0.434); work (-0.015)
H16: at (0.237, 2.951, 0.027); moved by (-0.027, -0.044, 0.014); force (0.722, 0.243, 0.528); work (0.011)
H17: at (0.122, 2.426, 1.656); moved by (-0.018, 0.075, -0.003); force (-0.879, -0.400, 1.873); work (0.010)
H18: at (2.807, 0.704, 1.645); moved by (0.062, -0.017, 0.012); force (-1.963, -0.907, -0.357); work (0.055)
H19: at (1.216, -0.133, 2.181); moved by (0.020, -0.231, -0.034); force (-0.637, 1.005, -0.032); work (0.122)
H20: at (2.062, -0.809, 0.864); moved by (-0.026, -0.024, -0.106); force (0.346, 0.905, 0.984); work (0.068)
H21: at (-1.417, 1.652, 0.337); moved by (0.027, 0.016, 0.050); force (0.276, -2.018, -1.216); work (0.043)
H22: at (-3.421, 0.361, -0.515); moved by (-0.094, -0.021, 0.016); force (1.901, -0.315, -0.146); work (0.087)
H23: at (-3.369, -1.929, -1.013); moved by (0.017, 0.007, -0.080); force (0.886, 0.525, 1.197); work (0.039)
H24: at (-0.532, -2.254, -1.412); moved by (0.104, 0.082, 0.049); force (-0.186, -0.084, -1.354); work (0.046)
H25: at (-0.615, -2.044, 0.186); moved by (0.001, 0.102, -0.075); force (-0.535, -1.026, -0.217); work (0.044)

Sum of the work: 3.942 eV. Energy above the relaxed shape: 4.250 eV

# C=CCCCCS(C)(=O)=O

C1: at (2.083, 1.660, -0.465); moved by (0.000, 0.000, 0.000); force (0.034, 0.006, 0.031); work (0.000)
C2: at (1.844, 0.696, -1.354); moved by (0.000, 0.000, 0.000); force (0.008, -0.034, -0.019); work (0.000)
C3: at (0.575, 0.552, -2.134); moved by (0.000, 0.000, 0.000); force (0.002, -0.023, 0.008); work (0.000)
C4: at (-0.109, -0.799, -1.890); moved by (0.000, 0.000, 0.000); force (-0.008, 0.043, -0.001); work (0.000)
C5: at (-0.392, -1.092, -0.419); moved by (0.000, 0.000, 0.000); force (-0.002, -0.037, -0.017); work (0.000)
C6: at (-1.299, -0.049, 0.212); moved by (0.000, 0.000, 0.000); force (0.076, 0.040, -0.006); work (0.000)
S7: at (-1.729, -0.396, 1.897); moved by (0.000, 0.000, 0.000); force (-0.105, -0.092, 0.279); work (0.000)
C8: at (-0.200, -0.244, 2.770); moved by (0.000, 0.000, 0.000); force (-0.817, -0.462, 3.438); work (0.000)
O9: at (-2.593, 0.656, 2.348); moved by (0.000, 0.000, 0.000); force (-0.011, 0.016, -0.044); work (0.000)
O10: at (-2.157, -1.763, 1.987); moved by (0.000, 0.000, 0.000); force (0.012, 0.037, -0.043); work (0.000)
H11: at (1.351, 2.433, -0.265); moved by (0.000, 0.000, 0.000); force (-0.006, 0.003, -0.003); work (0.000)
H12: at (3.019, 1.713, 0.073); moved by (0.000, 0.000, 0.000); force (-0.022, 0.004, -0.016); work (0.000)
H13: at (2.606, -0.058, -1.530); moved by (0.000, 0.000, 0.000); force (-0.018, 0.020, 0.005); work (0.000)
H14: at (0.793, 0.638, -3.200); moved by (0.000, 0.000, 0.000); force (-0.001, 0.000, -0.009); work (0.000)
H15: at (-0.098, 1.374, -1.887); moved by (0.000, 0.000, 0.000); force (-0.003, 0.005, 0.004); work (0.000)
H16: at (-1.041, -0.833, -2.457); moved by (0.000, 0.000, 0.000); force (0.008, -0.004, 0.007); work (0.000)
H17: at (0.527, -1.594, -2.284); moved by (0.000, 0.000, 0.000); force (0.002, -0.015, -0.002); work (0.000)
H18: at (0.555, -1.130, 0.124); moved by (0.000, 0.000, 0.000); force (-0.006, 0.002, 0.002); work (0.000)
H19: at (-0.861, -2.071, -0.319); moved by (0.000, 0.000, 0.000); force (0.011, 0.018, 0.005); work (0.000)
H20: at (-2.267, 0.007, -0.291); moved by (0.000, 0.000, 0.000); force (-0.008, -0.004, 0.009); work (0.000)
H21: at (-0.859, 0.949, 0.214); moved by (0.000, 0.000, 0.000); force (-0.012, -0.008, -0.009); work (0.000)
H22: at (0.208, 0.751, 2.610); moved by (0.000, 0.000, 0.000); force (-0.026, 0.009, 0.169); work (0.000)
H23: at (-0.500, -0.413, 4.029); moved by (-0.050, -0.028, 0.210); force (0.907, 0.524, -3.949); work (0.445)
H24: at (0.490, -1.016, 2.441); moved by (0.000, 0.000, 0.000); force (-0.015, -0.049, 0.159); work (0.000)

Sum of the work: 0.445 eV. Energy above the relaxed shape: 0.545 eV

# CC/C(=N\O)c1cccs1

C1: at (-0.416, -0.391, -2.323); moved by (-0.009, 0.035, 0.022); force (0.350, -0.961, -1.199); work (0.032)
C2: at (0.844, -0.326, -1.404); moved by (0.037, 0.006, 0.017); force (-1.505, -1.258, -0.976); work (0.040)
C3: at (0.470, -0.746, -0.046); moved by (0.003, 0.036, -0.016); force (0.351, -3.408, 1.467); work (0.073)
N4: at (0.501, -2.012, 0.395); moved by (0.005, -0.007, 0.034); force (0.144, 2.034, -1.879); work (0.039)
O5: at (0.907, -2.851, -0.685); moved by (0.002, 0.016, -0.019); force (-0.134, -0.757, 1.059); work (0.016)
C6: at (0.027, 0.172, 0.947); moved by (0.008, -0.018, -0.016); force (-0.378, 1.239, 1.081); work (0.021)
C7: at (-0.131, 1.532, 0.828); moved by (0.016, -0.011, 0.027); force (-0.024, 0.043, -0.967); work (0.013)
C8: at (-0.620, 2.172, 1.977); moved by (-0.005, -0.014, 0.000); force (0.213, 1.265, 0.296); work (0.009)
C9: at (-0.759, 1.314, 3.018); moved by (0.036, 0.006, 0.012); force (-0.048, -0.477, -0.631); work (0.006)
S10: at (-0.391, -0.286, 2.558); moved by (0.012, 0.012, -0.003); force (0.085, -0.601, 0.139); work (0.003)
H11: at (-0.742, -1.460, -2.382); moved by (0.013, -0.006, 0.027); force (0.127, 0.897, 0.051); work (0.001)
H12: at (-1.276, 0.215, -2.009); moved by (-0.050, 0.025, -0.033); force (0.469, -0.093, 0.219); work (0.017)
H13: at (-0.148, -0.083, -3.373); moved by (0.003, 0.003, -0.025); force (-0.217, -0.236, 1.054); work (0.014)
H14: at (1.165, 0.659, -1.384); moved by (-0.013, -0.031, 0.001); force (0.878, 1.838, 0.074); work (0.034)
H15: at (1.626, -0.975, -1.806); moved by (0.017, -0.013, -0.008); force (-0.190, 0.143, 0.108); work (0.003)
H16: at (0.906, -3.724, -0.241); moved by (0.007, -0.005, -0.018); force (0.038, 0.761, -0.498); work (-0.003)
H17: at (0.058, 2.041, -0.103); moved by (0.005, -0.017, 0.022); force (0.033, 0.119, -0.051); work (0.001)
H18: at (-0.782, 3.257, 2.068); moved by (0.023, 0.012, 0.015); force (0.030, -0.707, -0.158); work (0.005)
H19: at (-1.115, 1.516, 3.990); moved by (0.017, -0.005, -0.016); force (-0.218, 0.158, 0.811); work (0.009)

Sum of the work: 0.334 eV. Energy above the relaxed shape: 0.336 eV

# C[S@](=O)[C@@H](N)C(=O)NCc1ccccc1

C1: at (-1.650, -0.309, 1.477); moved by (-0.042, -0.056, 0.072); force (3.461, 2.838, -2.390); work (0.238)
S2: at (-0.484, -0.690, 2.808); moved by (-0.026, -0.013, 0.093); force (-3.023, -4.056, -1.226); work (-0.009)
O3: at (0.401, 0.397, 2.755); moved by (-0.125, -0.048, -0.063); force (4.007, 4.833, 0.675); work (0.388)
C4: at (0.477, -2.055, 1.969); moved by (0.078, 0.015, 0.124); force (-2.289, -0.791, -3.569); work (0.316)
N5: at (-0.541, -3.148, 1.674); moved by (-0.008, 0.005, -0.061); force (1.515, 0.165, 3.743); work (0.120)
C6: at (0.986, -1.610, 0.501); moved by (0.083, 0.025, 0.031); force (-1.865, -1.528, 0.389); work (0.090)
O7: at (0.600, -2.227, -0.493); moved by (0.019, 0.029, 0.039); force (0.215, -0.317, 0.463); work (-0.006)
N8: at (1.703, -0.524, 0.410); moved by (0.008, 0.020, -0.068); force (0.461, 0.772, 4.904); work (0.157)
C9: at (2.024, 0.003, -0.853); moved by (0.019, -0.127, -0.075); force (1.351, 5.998, 2.035); work (0.444)
C10: at (0.855, 1.014, -1.171); moved by (0.014, 0.052, 0.085); force (-2.160, -6.637, -4.672); work (0.386)
C11: at (-0.104, 0.245, -2.114); moved by (-0.050, -0.213, 0.084); force (-1.130, 10.956, 3.374); work (0.997)
C12: at (-1.253, 1.326, -2.524); moved by (-0.076, 0.132, 0.041); force (2.336, -14.696, -5.132); work (1.164)
C13: at (-1.344, 2.448, -2.043); moved by (0.071, 0.010, -0.054); force (-2.532, 10.679, 5.302); work (0.180)
C14: at (-0.480, 3.052, -1.031); moved by (0.043, 0.104, 0.019); force (1.805, -9.295, -3.845); work (0.481)
C15: at (0.589, 2.252, -0.610); moved by (-0.009, 0.040, 0.077); force (-6.553, -2.334, -6.421); work (0.264)
H16: at (-2.159, -1.115, 1.147); moved by (0.021, 0.029, -0.005); force (-1.686, -2.723, -0.871); work (0.055)
H17: at (-1.052, 0.181, 0.489); moved by (0.012, 0.046, -0.056); force (-1.160, -1.522, 2.731); work (0.118)
H18: at (-2.303, 0.488, 1.731); moved by (-0.041, -0.027, -0.079); force (-0.548, 0.560, 0.895); work (0.032)
H19: at (1.297, -2.331, 2.608); moved by (0.047, -0.063, 0.108); force (0.183, -0.120, 0.344); work (-0.027)
H20: at (-0.572, -3.500, 0.732); moved by (-0.030, -0.032, -0.039); force (0.749, 0.138, -0.199); work (0.010)
H21: at (-0.315, -3.871, 2.406); moved by (-0.012, 0.051, 0.063); force (-0.800, 0.618, -1.656); work (0.032)
H22: at (1.641, 0.028, 1.367); moved by (-0.001, 0.005, 0.045); force (0.457, -0.712, -2.708); work (0.063)
H23: at (2.256, -0.810, -1.513); moved by (-0.003, -0.180, 0.000); force (-0.069, 0.263, -0.667); work (0.024)
H24: at (2.904, 0.791, -0.594); moved by (0.026, 0.035, 0.012); force (-1.111, -2.273, -1.118); work (0.061)
H25: at (0.108, -0.586, -2.635); moved by (-0.014, -0.066, -0.011); force (0.596, -2.847, -1.406); work (-0.098)
H26: at (-1.958, 0.779, -3.322); moved by (-0.093, -0.016, -0.027); force (1.150, 1.921, 1.916); work (0.095)
H27: at (-2.311, 3.026, -2.176); moved by (-0.022, 0.017, 0.097); force (1.319, -0.452, -0.441); work (0.040)
H28: at (-0.623, 3.876, -0.610); moved by (0.081, -0.039, -0.009); force (-1.504, 6.950, 3.104); work (0.210)
H29: at (1.256, 2.527, -0.053); moved by (-0.026, -0.079, -0.108); force (6.826, 3.610, 6.448); work (0.580)

Sum of the work: 6.405 eV. Energy above the relaxed shape: 6.467 eV

# CC#C/C=C/C=C/C=C/[SiH3]

C1: at (2.418, -4.162, 3.712); moved by (-0.026, -0.030, 0.029); force (3.070, 2.735, -1.696); work (0.106)
C2: at (1.819, -3.385, 2.612); moved by (0.036, 0.035, 0.017); force (-0.736, -0.042, -0.377); work (0.017)
C3: at (1.242, -2.791, 1.715); moved by (0.003, 0.027, 0.017); force (0.080, -0.201, -0.079); work (0.003)
C4: at (0.575, -2.140, 0.610); moved by (-0.019, -0.005, -0.022); force (1.128, 1.112, 2.164); work (0.037)
C5: at (0.403, -0.787, 0.587); moved by (-0.013, 0.012, -0.012); force (0.337, -0.799, 0.689); work (0.011)
C6: at (-0.254, -0.145, -0.492); moved by (-0.013, -0.026, -0.003); force (-0.424, 1.926, -0.718); work (0.021)
C7: at (-0.466, 1.222, -0.547); moved by (-0.040, 0.007, -0.013); force (1.151, -2.325, 1.403); work (0.040)
C8: at (-1.101, 1.862, -1.611); moved by (-0.014, -0.028, 0.020); force (-0.855, 1.571, -1.735); work (0.033)
C9: at (-1.275, 3.223, -1.666); moved by (0.013, 0.001, 0.029); force (-0.605, -1.208, -1.570); work (0.027)
Si10: at (-2.131, 4.040, -3.125); moved by (0.008, 0.002, -0.005); force (-0.244, -0.734, 0.375); work (0.003)
H11: at (3.417, -4.546, 3.326); moved by (0.025, 0.003, -0.024); force (-1.191, 0.262, 0.697); work (0.023)
H12: at (1.835, -4.933, 4.030); moved by (0.013, 0.016, -0.012); force (-1.627, -2.068, 0.808); work (0.032)
H13: at (2.633, -3.456, 4.529); moved by (-0.007, 0.004, 0.012); force (-0.044, -0.474, -0.087); work (0.001)
H14: at (0.252, -2.747, -0.176); moved by (0.020, -0.009, 0.017); force (-0.520, -0.769, -1.128); work (0.011)
H15: at (0.770, -0.191, 1.445); moved by (-0.009, 0.006, 0.021); force (-0.299, -0.358, -0.671); work (0.007)
H16: at (-0.576, -0.726, -1.355); moved by (0.023, 0.004, -0.042); force (-0.007, -0.132, 0.257); work (0.006)
H17: at (-0.075, 1.807, 0.284); moved by (-0.005, -0.023, -0.003); force (-0.217, 0.092, -0.136); work (0.000)
H18: at (-1.441, 1.248, -2.478); moved by (-0.006, -0.007, -0.037); force (0.196, 0.421, 0.825); work (0.017)
H19: at (-0.898, 3.826, -0.884); moved by (0.026, 0.006, -0.020); force (0.349, 0.456, 0.923); work (0.003)
H20: at (-3.344, 4.761, -2.675); moved by (0.007, 0.005, -0.001); force (0.024, -0.044, -0.027); work (0.000)
H21: at (-1.274, 5.018, -3.775); moved by (-0.020, -0.003, 0.003); force (0.288, 0.243, -0.211); work (0.004)
H22: at (-2.529, 2.969, -4.103); moved by (-0.008, -0.027, -0.007); force (0.148, 0.334, 0.293); work (0.006)

Sum of the work: 0.410 eV. Energy above the relaxed shape: 0.401 eV